Computed deprotonation enthalpies (isolated molecules, 298.15 K, from a machine-learned potential, ±0.5 kcal/mol)

**CCN1CCC(C2CC2)CC1=O**

ion formed,atom,deprotonation enthalpy (kcal/mol)
CCN1CCC(C2CC2)[CH-]C1=O,C,374.7

**CSC1CCC(=O)C(c2ccccc2)C1**

ion formed,atom,deprotonation enthalpy (kcal/mol)
CSC1CCC(=O)[C-](c2ccccc2)C1,C,347.2
CSC1C[CH-]C(=O)C(c2ccccc2)C1,C,358.6

**CN(CS)C(=O)CC=O**

ion formed,atom,deprotonation enthalpy (kcal/mol)
CN(C[S-])C(=O)CC=O,S,335.5
CN(CS)C(=O)[CH-]C=O,C,338.6

**[N-]=[N+]=NC=CCN**

ion formed,atom,deprotonation enthalpy (kcal/mol)
[N-]=[N+]=NC=CC[NH-],N,386.8

**CN=C(CCc1ccccc1)NC(C)=O**

ion formed,atom,deprotonation enthalpy (kcal/mol)
CN=C(CCc1ccccc1)[N-]C(C)=O,N,343.5
[CH2-]C(=O)NC(CCc1ccccc1)=NC,C,359.7

**CC(=O)CC=NOC(=O)Cc1cccs1**

ion formed,atom,deprotonation enthalpy (kcal/mol)
CC(=O)[CH-]C=NOC(=O)Cc1cccs1,C,332.9
CC(=O)CC=NOC(=O)[CH-]c1cccs1,C,343.8
[CH2-]C(=O)CC=NOC(=O)Cc1cccs1,C,353.2

**NC(=S)CCc1ccccc1**

ion formed,atom,deprotonation enthalpy (kcal/mol)
[NH-]C(=S)CCc1ccccc1,N,343.2

**C#CCC(CC=O)CCCl**

ion formed,atom,deprotonation enthalpy (kcal/mol)
C#CCC([CH-]C=O)CCCl,C,350.7
[C-]#CCC(CC=O)CCCl,C,370.2

**Cc1cccc(C(=O)CC(=O)O)c1**

ion formed,atom,deprotonation enthalpy (kcal/mol)
Cc1cccc(C(=O)[CH-]C(=O)O)c1,C,327.8
Cc1cccc(C(=O)CC(=O)[O-])c1,O,336.0